**Calculated conformers (gas phase, atoms numbered as in the SMILES, hydrogens last, machine-learned potential, ±0.4 kJ/mol)**

C#C[C@H]1C[C@H](SC)CO1

{"conformer": "1", "shape": "C4-C5-S6-C7 -63°", "delta_e_kj_per_mol": 0.0}
{"conformer": "2", "shape": "C4-C5-S6-C7 68°", "delta_e_kj_per_mol": 0.1}
{"conformer": "3", "shape": "C4-C5-S6-C7 179°", "delta_e_kj_per_mol": 1.3}
{"conformer": "4", "shape": "C4-C5-S6-C7 73°", "delta_e_kj_per_mol": 2.8}
{"conformer": "5", "shape": "C4-C5-S6-C7 178°", "delta_e_kj_per_mol": 3.5}

CC(=O)N[C@](O)(C#N)CCN

{"conformer": "1", "shape": "C1-C2-N4-C5 -173°; C2-N4-C5-O6 173°; N4-C5-O6-H16 157°; N4-C5-C9-C10 -179°; C5-C9-C10-N11 62°; hydrogen bond O6-H···N11 1.83 Å", "delta_e_kj_per_mol": 0.0}
{"conformer": "2", "shape": "C1-C2-N4-C5 162°; C2-N4-C5-O6 -63°; N4-C5-O6-H16 149°; N4-C5-C9-C10 -180°; C5-C9-C10-N11 67°; hydrogen bond O6-H···N11 1.82 Å", "delta_e_kj_per_mol": 7.1}
{"conformer": "3", "shape": "C1-C2-N4-C5 -178°; C2-N4-C5-O6 51°; N4-C5-O6-H16 -55°; N4-C5-C9-C10 -178°; C5-C9-C10-N11 -179°; hydrogen bond O6-H···O3 1.97 Å", "delta_e_kj_per_mol": 9.0}
{"conformer": "4", "shape": "C1-C2-N4-C5 176°; C2-N4-C5-O6 52°; N4-C5-O6-H16 -54°; N4-C5-C9-C10 175°; C5-C9-C10-N11 -88°; hydrogen bond O6-H···O3 1.96 Å", "delta_e_kj_per_mol": 10.4}
{"conformer": "5", "shape": "C1-C2-N4-C5 172°; C2-N4-C5-O6 54°; N4-C5-O6-H16 -54°; N4-C5-C9-C10 -67°; C5-C9-C10-N11 173°; hydrogen bond O6-H···O3 1.94 Å", "delta_e_kj_per_mol": 12.2}

N=C(CN)OCc1ccc(N)cc1

{"conformer": "1", "shape": "N1-C2-C3-N4 -11°; C2-C3-N4-H17 -81°; N1-C2-O5-C6 -4°; C2-O5-C6-C7 -86°; O5-C6-C7-C8 -83°; hydrogen bond N1-H···N4 2.26 Å", "delta_e_kj_per_mol": 0.0}
{"conformer": "2", "shape": "N1-C2-C3-N4 10°; C2-C3-N4-H17 83°; N1-C2-O5-C6 1°; C2-O5-C6-C7 -180°; O5-C6-C7-C8 90°; hydrogen bond N1-H···N4 2.28 Å", "delta_e_kj_per_mol": 1.1}
{"conformer": "3", "shape": "N1-C2-C3-N4 0°; C2-C3-N4-H17 -56°; N1-C2-O5-C6 2°; C2-O5-C6-C7 -72°; O5-C6-C7-C8 -42°", "delta_e_kj_per_mol": 10.4}
{"conformer": "4", "shape": "N1-C2-C3-N4 2°; C2-C3-N4-H17 60°; N1-C2-O5-C6 2°; C2-O5-C6-C7 -73°; O5-C6-C7-C8 -40°", "delta_e_kj_per_mol": 10.9}
{"conformer": "5", "shape": "N1-C2-C3-N4 -1°; C2-C3-N4-H17 56°; N1-C2-O5-C6 0°; C2-O5-C6-C7 -179°; O5-C6-C7-C8 -99°", "delta_e_kj_per_mol": 11.4}

C1C[C@H]2NCO[C@H]2CN1

{"conformer": "1", "shape": "N4 on C3 equatorial; O6 on C7 axial", "delta_e_kj_per_mol": 0.0}
{"conformer": "2", "shape": "N4 on C3 axial; O6 on C7 equatorial", "delta_e_kj_per_mol": 6.2}
{"conformer": "3", "shape": "N4 on C3 equatorial; O6 on C7 axial", "delta_e_kj_per_mol": 7.7}
{"conformer": "4", "shape": "differs in other angles", "delta_e_kj_per_mol": 14.2}

C1C[C@H]2NCO[C@@H]2CN1

{"conformer": "1", "shape": "N4 on C3 equatorial; O6 on C7 equatorial", "delta_e_kj_per_mol": 0.0}
{"conformer": "2", "shape": "N4 on C3 equatorial; O6 on C7 equatorial", "delta_e_kj_per_mol": 7.5}
{"conformer": "3", "shape": "differs in other angles", "delta_e_kj_per_mol": 28.8}
{"conformer": "4", "shape": "differs in other angles", "delta_e_kj_per_mol": 29.4}

CC(C)c1cc(N)on1

{"conformer": "1", "shape": "C1-C2-C4-C5 -61°; C5-C6-N7-H18 29°", "delta_e_kj_per_mol": 0.0}
{"conformer": "2", "shape": "C1-C2-C4-C5 -119°; C5-C6-N7-H18 -159°", "delta_e_kj_per_mol": 4.7}